Calculated electron affinities of radicals (gas phase, 298.15 K, ±0.02 eV)

radical: anion, electron affinity (eV)
- CCC=C[NH]: CCC=C[NH-], 1.082
- CCC=C[CH]C(C)=O: CCC=C[CH-]C(C)=O, 1.730
- CCC=C[CH]C(=O)O: CCC=C[CH-]C(=O)O, 1.761
- [CH2]C(=O)CC=CCC: [CH2-]C(=O)CC=CCC, 1.924
- [CH2]S(=O)(=O)OC=CCC: [CH2-]S(=O)(=O)OC=CCC, 2.657
- CCC=CB([O])O: CCC=CB([O-])O, 3.051
- CCC=CCC([O])=O: CCC=CCC(=O)[O-], 3.429